## Conformers, calculated (gas phase, atoms numbered as in the SMILES, hydrogens last, machine-learned potential, ±0.4 kJ/mol)

### CC(C)c1nc(/C=N/O)ccc1Br

conformer: shape, energy above the lowest (kJ/mol)
1: C1-C2-C4-N5 85°; N5-C6-C7-N8 179°; C7-N8-O9-H22 179°, 0.00
2: C1-C2-C4-N5 116°; N5-C6-C7-N8 178°; C7-N8-O9-H22 180°, 11.06
3: C1-C2-C4-N5 -37°; N5-C6-C7-N8 -1°; C7-N8-O9-H22 180°, 13.51
4: C1-C2-C4-N5 -116°; N5-C6-C7-N8 0°; C7-N8-O9-H22 180°, 25.57

### CC(C)c1nc(/C=N\O)ccc1Br

1: C1-C2-C4-N5 29°; N5-C6-C7-N8 -2°; C7-N8-O9-H22 0°; hydrogen bond O9-H···N5 1.74 Å, 0.00
2: C1-C2-C4-N5 32°; N5-C6-C7-N8 -180°; C7-N8-O9-H22 180°, 4.12
3: C1-C2-C4-N5 -116°; N5-C6-C7-N8 0°; C7-N8-O9-H22 0°; hydrogen bond O9-H···N5 1.75 Å, 11.96
4: C1-C2-C4-N5 116°; N5-C6-C7-N8 -180°; C7-N8-O9-H22 180°, 15.24
5: C1-C2-C4-N5 90°; N5-C6-C7-N8 10°; C7-N8-O9-H22 179°, 22.33

### OCCN(O/C=N/O)c1ccc2nnoc2c1

1: H18-O1-C2-C3 -67°; O1-C2-C3-N4 58°; C2-C3-N4-O5 76°; C3-N4-O5-C6 -112°; N4-O5-C6-N7 7°; hydrogen bond O1-H···N7 2.12 Å, 0.00
2: H18-O1-C2-C3 67°; O1-C2-C3-N4 -58°; C2-C3-N4-O5 -75°; C3-N4-O5-C6 112°; N4-O5-C6-N7 -7°; hydrogen bond O1-H···N7 2.12 Å, 3.99
3: H18-O1-C2-C3 43°; O1-C2-C3-N4 -67°; C2-C3-N4-O5 138°; C3-N4-O5-C6 -100°; N4-O5-C6-N7 2°; hydrogen bond O1-H···N7 2.08 Å, 9.19
4: H18-O1-C2-C3 49°; O1-C2-C3-N4 -64°; C2-C3-N4-O5 129°; C3-N4-O5-C6 -106°; N4-O5-C6-N7 4°; hydrogen bond O1-H···N7 2.04 Å, 9.63
5: H18-O1-C2-C3 -177°; O1-C2-C3-N4 66°; C2-C3-N4-O5 72°; C3-N4-O5-C6 -136°; N4-O5-C6-N7 -156°, 16.76

### OCCN(O/C=N\O)c1ccc2nnoc2c1

1: H18-O1-C2-C3 -54°; O1-C2-C3-N4 62°; C2-C3-N4-O5 77°; C3-N4-O5-C6 -138°; N4-O5-C6-N7 -170°, 0.00
2: H18-O1-C2-C3 65°; O1-C2-C3-N4 -86°; C2-C3-N4-O5 48°; C3-N4-O5-C6 101°; N4-O5-C6-N7 -157°; hydrogen bond O1-H···O8 2.25 Å, 1.37
3: H18-O1-C2-C3 53°; O1-C2-C3-N4 -62°; C2-C3-N4-O5 -78°; C3-N4-O5-C6 139°; N4-O5-C6-N7 165°, 3.54
4: H18-O1-C2-C3 -65°; O1-C2-C3-N4 89°; C2-C3-N4-O5 -57°; C3-N4-O5-C6 126°; N4-O5-C6-N7 -157°; hydrogen bond O1-H···O8 2.21 Å, 4.49
5: H18-O1-C2-C3 -77°; O1-C2-C3-N4 -179°; C2-C3-N4-O5 -74°; C3-N4-O5-C6 134°; N4-O5-C6-N7 171°, 8.17